## Conformers, computed (isolated molecules, atoms numbered as in the SMILES, hydrogens last, ±0.004 eV)

### [SiH3][C@@H]1CCC=C1c1ccco1

conformer: shape; energy above the lowest (eV)
- 1: C5-C6-C7-C8 180°; 0.000
- 2: C5-C6-C7-C8 169°; 0.051
- 3: C5-C6-C7-C8 -17°; 0.104

### C=CCc1cnn[nH]1

conformer: shape | energy above the lowest (eV)
- 1: C1-C2-C3-C4 117°; C2-C3-C4-C5 137° | 0.000
- 2: C1-C2-C3-C4 -5°; C2-C3-C4-C5 107° | 0.019
- 3: C1-C2-C3-C4 118°; C2-C3-C4-C5 -20° | 0.045

### O=C(O)Cn1ccnn1

- 1: O1-C2-O3-H10 0°; O1-C2-C4-N5 10°; C2-C4-N5-C6 -63° | 0.000
- 2: O1-C2-O3-H10 -179°; O1-C2-C4-N5 -150°; C2-C4-N5-C6 128°; hydrogen bond O3-H···N9 1.85 Å | 0.032
- 3: O1-C2-O3-H10 1°; O1-C2-C4-N5 176°; C2-C4-N5-C6 -76° | 0.043

### c1cn([C@@H]2CO2)nn1

conformer: shape; energy above the lowest (eV)
- 1: C2-N3-C4-C5 41°; 0.000
- 2: C2-N3-C4-C5 165°; 0.011